Calculated bond strengths (isolated molecules, 298.15 K, machine-learned potential, ±0.6 kcal/mol)

Cc1cccc(C(=O)CC(N)=O)c1

bond: radicals formed | bond dissociation enthalpy (kcal/mol)
C-C: Cc1cccc([C]=O)c1 + [CH2]C(N)=O | 81.6
C-C: [CH2]C(=O)c1cccc(C)c1 + N[C]=O | 82.7
C-H: [CH2]c1cccc(C(=O)CC(N)=O)c1 + [H] (hydrogen atom) | 89.9
C-H: Cc1cccc(C(=O)[CH]C(N)=O)c1 + [H] (hydrogen atom) | 91.2
C-C: Cc1c[c]ccc1 + NC(=O)C[C]=O | 99.5
C-N: Cc1cccc(C(=O)C[C]=O)c1 + [NH2] (amino radical) | 101.3
C-C: [CH3] (methyl radical) + NC(=O)CC(=O)c1c[c]ccc1 | 103.6
C-H: Cc1[c]c(C(=O)CC(N)=O)ccc1 + [H] (hydrogen atom) | 111.7
C-H: Cc1cc[c]c(C(=O)CC(N)=O)c1 + [H] (hydrogen atom) | 112.2
C-H: Cc1[c]ccc(C(=O)CC(N)=O)c1 + [H] (hydrogen atom) | 112.6
C-H: Cc1c[c]cc(C(=O)CC(N)=O)c1 + [H] (hydrogen atom) | 112.7
N-H: Cc1cccc(C(=O)CC([NH])=O)c1 + [H] (hydrogen atom) | 114.9

O=Cc1cccc(NCS)c1

C-S: [CH2]Nc1cccc(C=O)c1 + [SH] (sulfanyl radical) | 67.2
C-N: [NH]c1cccc(C=O)c1 + [CH2]S | 69.4
S-H: O=Cc1cccc(NC[S])c1 + [H] (hydrogen atom) | 88.0
C-H: O=Cc1cccc(N[CH]S)c1 + [H] (hydrogen atom) | 89.6
N-H: O=Cc1cccc([N]CS)c1 + [H] (hydrogen atom) | 90.8
C-H: O=[C]c1cccc(NCS)c1 + [H] (hydrogen atom) | 91.3
C-C: [CH]=O (formyl radical) + SCNc1c[c]ccc1 | 99.5
C-N: O=Cc1c[c]ccc1 + [NH]CS | 101.7
C-H: O=Cc1cc[c]c(NCS)c1 + [H] (hydrogen atom) | 112.6
C-H: O=Cc1c[c]cc(NCS)c1 + [H] (hydrogen atom) | 112.9
C-H: O=Cc1[c]c(NCS)ccc1 + [H] (hydrogen atom) | 113.7
C-H: O=Cc1[c]ccc(NCS)c1 + [H] (hydrogen atom) | 114.5

CC(C)(C)c1ncccc1S(C)(=O)=O

C-S: CC(C)(C)c1ncccc1[S](=O)=O + [CH3] (methyl radical) | 69.1
C-S: CC(C)(C)c1[c]cccn1 + C[S](=O)=O | 71.9
C-C: [CH3] (methyl radical) + C[C](C)c1ncccc1S(C)(=O)=O | 74.9
C-C: C[C](C)C (tert-butyl radical) + CS(=O)(=O)c1[c]nccc1 | 88.5
C-H: [CH2]C(C)(C)c1ncccc1S(C)(=O)=O + [H] (hydrogen atom) | 99.4
C-H: [CH2]S(=O)(=O)c1cccnc1C(C)(C)C + [H] (hydrogen atom) | 103.7
C-H: CC(C)(C)c1n[c]ccc1S(C)(=O)=O + [H] (hydrogen atom) | 106.3
C-H: CC(C)(C)c1ncc[c]c1S(C)(=O)=O + [H] (hydrogen atom) | 111.8
C-H: CC(C)(C)c1nc[c]cc1S(C)(=O)=O + [H] (hydrogen atom) | 113.9

O=[N+]([O-])CC=CS

C-N: O=[N+][O-] + [CH2]C=CS | 43.6
C-H: O=[N+]([O-])[CH]C=CS + [H] (hydrogen atom) | 81.3
S-H: O=[N+]([O-])CC=C[S] + [H] (hydrogen atom) | 82.0
C-S: [CH]=CC[N+](=O)[O-] + [SH] (sulfanyl radical) | 87.6
C-C: [CH2][N+](=O)[O-] + [CH]=CS | 101.0
C-H: O=[N+]([O-])CC=[C]S + [H] (hydrogen atom) | 105.8
C-H: O=[N+]([O-])C[C]=CS + [H] (hydrogen atom) | 110.3

CC(=O)OC1CCN(OC(C)=O)C1

N-O: CC(=O)OC1CC[N]C1 + CC([O])=O | 50.6
C-O: CC(=O)OC1CCN([O])C1 + C[C]=O (acetyl radical) | 64.4
C-O: CC([O])=O + CC(=O)ON1C[CH]CC1 | 88.1
C-C: CC(=O)OC1CCN(O[C]=O)C1 + [CH3] (methyl radical) | 91.0
C-H: CC(=O)OC1[CH]N(OC(C)=O)CC1 + [H] (hydrogen atom) | 91.5
C-H: CC(=O)OC1C[CH]N(OC(C)=O)C1 + [H] (hydrogen atom) | 93.4
C-C: [CH3] (methyl radical) + CC(=O)ON1CCC(O[C]=O)C1 | 94.3
C-H: [CH2]C(=O)OC1CCN(OC(C)=O)C1 + [H] (hydrogen atom) | 98.3
C-H: [CH2]C(=O)ON1CCC(OC(C)=O)C1 + [H] (hydrogen atom) | 98.5
C-H: CC(=O)O[C]1CCN(OC(C)=O)C1 + [H] (hydrogen atom) | 98.9
C-H: CC(=O)OC1[CH]CN(OC(C)=O)C1 + [H] (hydrogen atom) | 99.0
C-O: C[C]=O (acetyl radical) + CC(=O)ON1CCC([O])C1 | 99.2

Fc1cc(-c2ccccc2)n[nH]1

N-H: FC1=CC(c2ccccc2)=N[N]1 + [H] (hydrogen atom) | 95.8
C-H: Fc1cc(-c2[c]cccc2)n[nH]1 + [H] (hydrogen atom) | 112.3
C-H: Fc1cc(-c2c[c]ccc2)n[nH]1 + [H] (hydrogen atom) | 112.6
C-H: Fc1cc(-c2cc[c]cc2)n[nH]1 + [H] (hydrogen atom) | 112.9
C-H: Fc1[c]c(-c2ccccc2)n[nH]1 + [H] (hydrogen atom) | 121.4
C-C: Fc1c[c]n[nH]1 + [c]1ccccc1 (phenyl radical) | 123.7
C-F: [F] (fluorine atom) + [c]1cc(-c2ccccc2)n[nH]1 | 128.1